Bonds broken and formed (computed, isolated molecules, 298.15 K, bond dissociation enthalpies in kJ/mol, ±1.9 kJ/mol):

CC(=O)CC=CS + hydrogen fluoride, F → fluoromethane, CF + O=CCC=CS: ΔH 91.2 kJ/mol
  broken: C-C in CC(=O)CC=CS 357.1, F-H in hydrogen fluoride, F 570.3
  formed: C-F in fluoromethane, CF 461.5, C-H in O=CCC=CS 374.7